Calculated positions (Å), relaxed molecules. Atoms in no particular order

Positions:
H1 -0.629 0.941 1.790
N2 -2.926 -0.529 -1.375
C3 1.961 -1.115 -0.203
H4 -1.026 2.782 0.448
H5 -2.611 0.532 0.458
H6 -0.486 3.188 -1.192
H7 4.540 -2.932 2.012
H8 -2.676 -1.381 -0.896
H9 2.674 -1.687 -0.776
C10 0.964 -0.401 -0.869
H11 1.132 -0.311 2.973
C12 2.017 -1.076 1.185
H13 0.927 -0.438 -1.950
C14 -2.489 0.630 -0.631
C15 -1.061 1.082 -0.924
C16 -3.296 1.853 -1.026
O17 -4.451 1.883 -1.336
O18 -2.511 2.950 -0.976
H19 3.430 -3.293 0.671
C20 1.074 -0.327 1.893
C21 3.903 -2.498 1.248
H22 -3.934 -0.502 -1.470
H23 -0.908 0.957 -1.997
C24 0.019 0.350 -0.182
H25 4.504 -1.875 0.583
C26 -1.168 2.574 -0.613
O27 2.939 -1.726 1.939
C28 0.092 0.372 1.216

Bonds of each atom but hydrogen, with their lengths:
N2: H8 1.009, C14 1.445, H22 1.013
C3: H9 1.079, C10 1.395, C12 1.390
C10: C3 1.395, H13 1.082, C24 1.389
C12: C3 1.390, C20 1.397, O27 1.357
C14: N2 1.445, H5 1.100, C15 1.526, C16 1.518
C15: C14 1.526, H23 1.091, C24 1.501, C26 1.528
C16: C14 1.518, O17 1.196, O18 1.350
O17: C16 1.196
O18: C16 1.350, C26 1.441
C20: H11 1.082, C12 1.397, C28 1.382
C21: H7 1.085, H19 1.090, H25 1.092, O27 1.415
C24: C10 1.389, C15 1.501, C28 1.400
C26: H4 1.090, H6 1.085, C15 1.528, O18 1.441
O27: C12 1.357, C21 1.415
C28: H1 1.083, C20 1.382, C24 1.400

Double bond: C16=O17
Aromatic bonds: C3:C10, C3:C12, C10:C24, C12:C20, C20:C28, C24:C28

SMILES: COc1ccc([C@@H]2COC(=O)[C@H]2N)cc1

Atoms in the order of the SMILES: C21, O27, C12, C20, C28, C24, C15, C26, O18, C16, O17, C14, N2, C10, C3


Positions:
C1 1.303 -0.397 0.636
H2 0.177 -1.692 1.986
Br3 2.121 -1.396 -0.901
H4 0.226 2.576 -0.782
C5 -1.479 -0.349 -0.721
C6 0.168 1.522 -0.544
H7 2.080 -0.492 1.385
C8 1.120 1.028 0.273
C9 -0.912 0.800 -1.164
H10 -1.373 1.279 -2.019
H11 -1.893 -1.718 0.878
C12 0.073 -1.090 1.092
H13 1.858 1.714 0.669
C14 -1.119 -1.084 0.463
H15 -2.352 -0.705 -1.253

Bonds of each atom but hydrogen, with their lengths:
C1: Br3 2.007, H7 1.083, C8 1.482, C12 1.484
Br3: C1 2.007
C5: C9 1.356, C14 1.439, H15 1.083
C6: H4 1.082, C8 1.348, C9 1.439
C8: C1 1.482, C6 1.348, H13 1.083
C9: C5 1.356, C6 1.439, H10 1.083
C12: C1 1.484, H2 1.083, C14 1.348
C14: C5 1.439, H11 1.083, C12 1.348

Double bonds: C5=C9, C6=C8, C12=C14

SMILES: BrC1C=CC=CC=C1

Atoms in the order of the SMILES: Br3, C1, C8, C6, C9, C5, C14, C12


Positions:
H1 -1.442 -2.510 0.402
H2 1.762 0.575 -3.150
H3 -1.429 1.704 1.602
H4 -0.481 0.129 -2.090
H5 0.571 -0.642 1.562
C6 2.118 0.885 -2.169
H7 -2.439 -0.499 2.236
C8 -0.416 -0.247 1.358
C9 -0.898 -0.416 -0.064
C10 1.402 0.118 -1.066
H11 -1.082 -0.791 3.413
H12 1.806 0.416 -0.097
H13 3.195 0.723 -2.135
O14 -0.616 -2.393 -1.424
H15 1.939 1.958 -2.073
C16 -1.402 -0.333 2.490
H17 1.593 -0.951 -1.181
C18 -0.100 0.373 -1.096
C19 -0.798 0.992 2.113
C20 -0.988 -1.888 -0.392
H21 -0.072 1.427 2.783
H22 -0.283 1.438 -0.933
H23 -1.941 -0.067 -0.084

Bonds of each atom but hydrogen, with their lengths:
C6: H2 1.089, C10 1.522, H13 1.090, H15 1.092
C8: H5 1.083, C9 1.511, C16 1.504, C19 1.500
C9: C8 1.511, C18 1.525, C20 1.511, H23 1.100
C10: C6 1.522, H12 1.091, H17 1.092, C18 1.524
O14: C20 1.208
C16: H7 1.080, C8 1.504, H11 1.079, C19 1.504
C18: H4 1.092, C9 1.525, C10 1.524, H22 1.093
C19: H3 1.080, C8 1.500, C16 1.504, H21 1.079
C20: H1 1.106, C9 1.511, O14 1.208

Double bond: O14=C20

SMILES: CCC[C@@H](C=O)C1CC1

Atoms in the order of the SMILES: C6, C10, C18, C9, C20, O14, C8, C16, C19


Positions:
C1 -0.820 0.510 0.555
H2 -1.981 -1.573 -0.867
C3 1.338 -0.005 1.766
C4 0.382 1.071 1.286
H5 -0.380 -1.983 -2.751
H6 0.922 1.778 0.650
H7 -2.482 -0.072 -1.637
H8 -2.068 -1.869 -3.296
H9 3.210 -0.354 2.732
C10 -0.485 -0.027 -0.822
H11 2.425 1.184 3.173
Br12 -2.158 1.941 0.407
H13 3.201 1.026 1.607
H14 0.345 -0.728 -0.693
H15 0.069 1.637 2.166
C16 2.630 0.484 2.362
C17 -1.638 -0.750 -1.499
F18 -0.892 -0.296 -3.705
O19 1.066 -1.184 1.692
H20 -0.134 0.791 -1.453
C21 -1.245 -1.324 -2.836
H22 -1.305 -0.252 1.161

Bonds of each atom but hydrogen, with their lengths:
C1: C4 1.515, C10 1.515, Br12 1.965, H22 1.088
C3: C4 1.517, C16 1.505, O19 1.212
C4: C1 1.515, C3 1.517, H6 1.094, H15 1.092
C10: C1 1.515, H14 1.094, C17 1.520, H20 1.091
Br12: C1 1.965
C16: C3 1.505, H9 1.084, H11 1.091, H13 1.091
C17: H2 1.093, H7 1.091, C10 1.520, C21 1.507
F18: C21 1.392
O19: C3 1.212
C21: H5 1.091, H8 1.089, C17 1.507, F18 1.392

Double bond: C3=O19

SMILES: CC(=O)C[C@@H](Br)CCCF

Atoms in the order of the SMILES: C16, C3, O19, C4, C1, Br12, C10, C17, C21, F18